Tautomeric equilibria, computed (isolated molecules, 298.15 K, ±2 kJ/mol)

tautomer A: tautomer B, ΔH (A to B) (kJ/mol), ΔG (A to B) (kJ/mol)
O=C(O)CC=CC(=O)CCO: O=C(O)C=CCC(=O)CCO, 4, 3
O=C(O)CC=CC(=O)CCO: O=C(C=CC=C(O)O)CCO, 54, 59
O=C(O)CC=CC(=O)CCO: O=C(O)C=CC=C(O)CCO, 17, 19
O=C(O)CC=CC(=O)CCO: O=C(O)CC=CC(O)=CCO, 47, 47
O=CC=CC(=O)Cc1ccc(C(F)(F)F)cc1: O=CC=CC(O)=Cc1ccc(C(F)(F)F)cc1, 3, 7
O=CCC(=O)C=CCF: O=CC=C(O)C=CCF, -25, -19
O=CCC(=O)C=CCF: O=C(C=CO)C=CCF, -16, -11
C#CC=CC(=O)OCCC(C)=O: C#CC=CC(=O)OCCC(=C)O, 46, 53
C#CC=CC(=O)OCCC(C)=O: C#CC=CC(=O)OCC=C(C)O, 37, 44